Bond lengths and angles (calculated, isolated molecules, atoms numbered as in the SMILES, hydrogens last)

ClCc1cccc(CCl)c1:

bond: length (Å)
Cl1-C2: 1.798
C2-C3: 1.493
C3:C4: 1.393
C4:C5: 1.390
C5:C6: 1.390
C6:C7: 1.393
C7-C8: 1.493
C8-Cl9: 1.798
C7:C10: 1.392
C10:C3: 1.392

angle: value (degrees)
Cl1-C2-C3: 111.2
C2-C3-C4: 120.5
C2-C3-C10: 120.2
C4-C3-C10: 119.3
C3-C4-C5: 120.3
C4-C5-C6: 120.0
C5-C6-C7: 120.3
C6-C7-C8: 120.5
C6-C7-C10: 119.3
C8-C7-C10: 120.2
C7-C8-Cl9: 111.2
C7-C10-C3: 120.8

FC(F)/C=C/C=C/Oc1ccccc1:

bond: length (Å)
F1-C2: 1.365
C2-F3: 1.364
C2-C4: 1.480
C4=C5: 1.338
C5-C6: 1.447
C6=C7: 1.340
C7-O8: 1.357
O8-C9: 1.388
C9:C10: 1.386
C10:C11: 1.391
C11:C12: 1.390
C12:C13: 1.392
C13:C14: 1.390
C14:C9: 1.387

angle: value (degrees)
F1-C2-F3: 105.9
F1-C2-C4: 110.6
F3-C2-C4: 110.8
C2-C4-C5: 121.4
C4-C5-C6: 124.5
C5-C6-C7: 120.4
C6-C7-O8: 127.4
C7-O8-C9: 116.8
O8-C9-C10: 118.7
O8-C9-C14: 119.6
C10-C9-C14: 121.6
C9-C10-C11: 119.0
C10-C11-C12: 120.2
C11-C12-C13: 120.0